## Computed reaction enthalpies from bond strengths (isolated molecules, 298.15 K, bond dissociation enthalpies in kJ/mol, ±2 kJ/mol)

CC(=O)NCCCl + F (hydrogen fluoride) -> O=C(CF)NCCCl + [H][H] (hydrogen)
Broken: C-H in CC(=O)NCCCl 412.0, F-H in F (hydrogen fluoride) 570.3
Formed: C-F in O=C(CF)NCCCl 452.6, H-H in [H][H] (hydrogen) 435.4
ΔH = 982.3 - 888.0 = 94.3 kJ/mol

CC(=O)OCCC(N)=O + ClCl (chlorine) -> NC(=O)Cl + CC(=O)OCCCl
Broken: C-C in CC(=O)OCCC(N)=O 369.9, Cl-Cl in ClCl (chlorine) 242.0
Formed: C-Cl in NC(=O)Cl 353.2, C-Cl in CC(=O)OCCCl 354.4
ΔH = 611.9 - 707.6 = -95.7 kJ/mol

CC(=O)OCCC1CO1 + CCl (chloromethane) -> COCCC1CO1 + CC(=O)Cl (acetyl chloride)
Broken: O-C in CC(=O)OCCC1CO1 418.0, C-Cl in CCl (chloromethane) 349.7
Formed: O-C in COCCC1CO1 351.7, C-Cl in CC(=O)Cl (acetyl chloride) 352.4
ΔH = 767.7 - 704.1 = 63.6 kJ/mol